Relaxed molecules: computed positions (Å); atoms in no particular order

atom	x (Å)	y (Å)	z (Å)
H1	-0.226	-2.740	-0.821
H2	1.583	-1.828	1.456
C3	0.048	0.633	0.131
O4	-0.186	3.100	-1.258
C5	-0.977	1.634	0.488
H6	2.589	-1.942	-0.566
O7	2.451	-3.972	-0.109
O8	-1.736	3.861	0.183
H9	1.278	-5.900	-0.348
O10	1.948	-1.228	-0.483
O11	-1.834	1.473	1.326
O12	0.602	-5.225	-0.207
H13	-0.733	5.541	-0.512
C14	1.246	-4.057	-0.071
H15	-0.679	-0.717	1.543
H16	0.764	0.872	-0.640
C17	1.045	-1.629	0.519
C18	-0.908	2.948	-0.305
C19	-1.729	5.106	-0.526
C20	0.066	-0.535	0.777
C21	0.302	-2.904	0.119
H22	-0.443	-3.183	0.864
H23	-2.435	5.739	-0.004
H24	-2.037	4.951	-1.557

Bonds of each atom but hydrogen, with their lengths:
C3: C5 1.477, H16 1.079, C20 1.335
O4: C18 1.205
C5: C3 1.477, O11 1.209, C18 1.536
O7: C14 1.209
O8: C18 1.326, C19 1.433
O10: H6 0.963, C17 1.407
O11: C5 1.209
O12: H9 0.966, C14 1.341
C14: O7 1.209, O12 1.341, C21 1.502
C17: H2 1.099, O10 1.407, C20 1.491, C21 1.529
C18: O4 1.205, C5 1.536, O8 1.326
C19: O8 1.433, H13 1.087, H23 1.082, H24 1.087
C20: C3 1.335, H15 1.084, C17 1.491
C21: H1 1.091, C14 1.502, C17 1.529, H22 1.090

Double bonds: C3=C20, O4=C18, C5=O11, O7=C14

SMILES: COC(=O)C(=O)/C=C/[C@H](O)CC(=O)O

Atoms in the order of the SMILES: C19, O8, C18, O4, C5, O11, C3, C20, C17, O10, C21, C14, O7, O12

---

atom	x (Å)	y (Å)	z (Å)
C1	-1.295	0.086	-0.338
H2	-1.601	-1.250	-1.952
H3	1.230	-1.131	-3.039
H4	0.679	3.243	4.332
H5	-2.222	0.596	-0.578
C6	-0.364	2.285	2.559
H7	1.859	-0.196	-1.640
H8	0.350	0.138	1.104
H9	-1.958	2.164	1.137
O10	0.118	-3.233	-1.553
C11	1.634	-1.183	-2.032
C12	0.187	2.800	3.503
O13	0.967	-1.901	0.365
C14	-1.030	1.699	1.450
C15	-0.564	0.619	0.792
S16	0.457	-1.968	-0.973
H17	2.520	-1.817	-2.011
C18	-0.967	-0.950	-1.129

Bonds of each atom but hydrogen, with their lengths:
C1: H5 1.085, C15 1.448, C18 1.344
C6: C12 1.208, C14 1.420
O10: S16 1.432
C11: H3 1.086, H7 1.086, S16 1.767, H17 1.090
C12: H4 1.061, C6 1.208
O13: S16 1.433
C14: C6 1.420, H9 1.084, C15 1.348
C15: C1 1.448, H8 1.079, C14 1.348
S16: O10 1.432, C11 1.767, O13 1.433, C18 1.757
C18: C1 1.344, H2 1.081, S16 1.757

Double bonds: C1=C18, O10=S16, O13=S16, C14=C15
Triple bond: C6#C12

SMILES: C#C/C=C/C=C\S(C)(=O)=O

Atoms in the order of the SMILES: C12, C6, C14, C15, C1, C18, S16, C11, O10, O13

---

atom	x (Å)	y (Å)	z (Å)
C1	0.742	-1.089	1.408
H2	1.650	0.781	-2.200
H3	-0.628	-0.779	-0.925
C4	-0.306	1.235	-0.290
C5	-0.763	2.068	-2.595
C6	0.506	-0.672	3.783
C7	-0.268	0.768	-3.185
C8	-0.340	-1.768	3.905
H9	-1.294	-3.388	2.866
H10	-0.735	1.078	0.700
H11	-2.215	1.221	-1.298
C12	1.041	-0.337	2.543
C13	1.277	-0.714	0.053
C14	-0.643	-2.529	2.781
H15	1.699	0.518	2.453
H16	1.108	-0.815	-2.681
C17	-1.341	1.872	-1.213
H18	-1.123	0.099	-3.302
C19	-0.104	-2.191	1.546
H20	-1.681	2.829	-0.818
H21	1.675	-1.604	-0.439
H22	0.748	-0.076	4.652
H23	2.108	-0.013	0.165
H24	-0.341	-2.791	0.675
H25	0.541	1.919	-0.161
C26	0.217	-0.083	-0.856
H27	-0.758	-2.029	4.867
F28	-1.742	2.607	-3.432
C29	0.769	0.133	-2.262
H30	0.147	0.949	-4.177
H31	0.051	2.799	-2.561

Bonds of each atom but hydrogen, with their lengths:
C1: C12 1.394, C13 1.504, C19 1.396
C4: H10 1.090, C17 1.526, H25 1.096, C26 1.527
C5: C7 1.511, C17 1.511, F28 1.396, H31 1.095
C6: C8 1.390, C12 1.391, H22 1.081
C7: C5 1.511, H18 1.092, C29 1.527, H30 1.090
C8: C6 1.390, C14 1.391, H27 1.081
C12: C1 1.394, C6 1.391, H15 1.083
C13: C1 1.504, H21 1.092, H23 1.093, C26 1.532
C14: C8 1.391, H9 1.081, C19 1.389
C17: C4 1.526, C5 1.511, H11 1.093, H20 1.090
C19: C1 1.396, C14 1.389, H24 1.084
C26: H3 1.097, C4 1.527, C13 1.532, C29 1.526
F28: C5 1.396
C29: H2 1.095, C7 1.527, H16 1.090, C26 1.526

Aromatic bonds: C1:C12, C1:C19, C6:C8, C6:C12, C8:C14, C14:C19

SMILES: F[C@@H]1CC[C@@H](Cc2ccccc2)CC1

Atoms in the order of the SMILES: F28, C5, C7, C29, C26, C13, C1, C12, C6, C8, C14, C19, C4, C17

---

atom	x (Å)	y (Å)	z (Å)
H1	-1.107	-1.784	2.858
H2	-0.773	-0.137	3.463
C3	0.260	0.443	-1.349
H4	-2.432	-0.638	3.109
C5	1.188	0.672	-2.520
H6	1.631	-0.261	-2.852
C7	0.418	-0.383	0.820
H8	-0.547	-0.237	-1.639
H9	-0.204	1.388	-1.049
N10	1.034	-0.118	-0.256
S11	-1.298	-0.132	1.108
C12	-1.395	-0.737	2.805
H13	1.973	1.375	-2.263
Cl14	0.285	1.357	-3.898
H15	0.967	-0.805	1.658

Bonds of each atom but hydrogen, with their lengths:
C3: C5 1.512, H8 1.094, H9 1.095, N10 1.452
C5: C3 1.512, H6 1.085, H13 1.085, Cl14 1.784
C7: N10 1.268, S11 1.758, H15 1.087
N10: C3 1.452, C7 1.268
S11: C7 1.758, C12 1.804
C12: H1 1.087, H2 1.086, H4 1.085, S11 1.804
Cl14: C5 1.784

Double bond: C7=N10

SMILES: CS/C=N\CCCl

Atoms in the order of the SMILES: C12, S11, C7, N10, C3, C5, Cl14

---

atom	x (Å)	y (Å)	z (Å)
C1	2.707	0.204	-0.333
N2	1.709	-0.078	0.207
H3	-2.673	0.146	-0.385
C4	0.431	-0.372	0.767
H5	0.401	0.801	-1.595
O6	-2.008	-0.152	0.238
B7	-0.748	0.086	-0.196
H8	0.347	0.128	1.732
H9	0.369	-1.443	0.958
O10	-0.531	0.681	-1.391

Bonds of each atom but hydrogen, with their lengths:
C1: N2 1.169
N2: C1 1.169, C4 1.426
C4: N2 1.426, B7 1.590, H8 1.090, H9 1.090
O6: H3 0.959, B7 1.354
B7: C4 1.590, O6 1.354, O10 1.352
O10: H5 0.962, B7 1.352

Triple bond: C1#N2

SMILES: [C-]#[N+]CB(O)O

Atoms in the order of the SMILES: C1, N2, C4, B7, O10, O6

---

atom	x (Å)	y (Å)	z (Å)
O1	-0.060	2.262	1.136
O2	-0.229	-0.359	2.209
H3	0.521	1.023	-1.617
H4	1.567	0.416	0.473
C5	0.741	-0.019	-1.414
C6	-1.018	1.299	0.745
H7	0.346	-1.130	2.254
N8	-0.363	-0.818	-2.025
O9	1.372	-1.585	0.352
H10	0.896	-2.212	-0.205
H11	-1.308	1.534	-0.278
H12	1.653	-0.333	-1.914
C13	-0.465	-0.109	0.835
C14	0.847	-0.299	0.078
H15	-1.216	-0.810	0.446
O16	-0.304	-2.036	-1.881
O17	-1.255	-0.228	-2.603
H18	0.186	2.052	2.041
H19	-1.912	1.353	1.369

Bonds of each atom but hydrogen, with their lengths:
O1: C6 1.414, H18 0.961
O2: H7 0.963, C13 1.416
C5: H3 1.084, N8 1.493, H12 1.086, C14 1.522
C6: O1 1.414, H11 1.089, C13 1.515, H19 1.092
N8: C5 1.493, O16 1.228, O17 1.216
O9: H10 0.964, C14 1.416
C13: O2 1.416, C6 1.515, C14 1.527, H15 1.099
C14: H4 1.089, C5 1.522, O9 1.416, C13 1.527
O16: N8 1.228
O17: N8 1.216

Double bond: N8=O16

SMILES: O=[N+]([O-])C[C@H](O)[C@@H](O)CO

Atoms in the order of the SMILES: O16, N8, O17, C5, C14, O9, C13, O2, C6, O1

---

atom	x (Å)	y (Å)	z (Å)
H1	0.115	0.980	2.043
C2	-2.078	-2.068	1.209
O3	-1.845	1.061	-1.464
F4	3.350	0.113	-1.717
O5	0.156	2.822	-2.423
H6	-2.566	-3.660	3.274
H7	2.037	0.989	-3.729
H8	-2.708	-2.916	0.973
H9	1.328	0.822	-0.382
C10	-1.883	-1.076	0.252
H11	0.557	-0.134	-1.624
C12	-1.484	-1.988	2.466
C13	-1.675	-3.073	3.488
H14	2.378	2.703	-3.455
C15	2.183	1.753	-2.965
H16	-1.774	-2.655	4.489
H17	-0.797	2.064	0.000
H18	-1.703	1.831	-2.023
H19	-0.230	-0.781	3.722
C20	-0.689	-0.876	2.747
H21	-2.364	-1.144	-0.713
H22	-0.822	-3.753	3.497
F23	4.504	1.472	-2.921
C24	-0.494	0.118	1.798
F25	3.569	2.169	-1.108
C26	0.544	0.848	-1.142
C27	3.404	1.371	-2.172
C28	-1.086	0.027	0.539
C29	0.893	1.894	-2.168
C30	-0.817	1.088	-0.493

Bonds of each atom but hydrogen, with their lengths:
C2: H8 1.082, C10 1.392, C12 1.393
O3: H18 0.962, C30 1.414
F4: C27 1.339
O5: C29 1.212
C10: C2 1.392, H21 1.080, C28 1.391
C12: C2 1.393, C13 1.503, C20 1.396
C13: H6 1.088, C12 1.503, H16 1.089, H22 1.091
C15: H7 1.090, H14 1.087, C27 1.505, C29 1.523
C20: C12 1.396, H19 1.082, C24 1.388
F23: C27 1.335
C24: H1 1.083, C20 1.388, C28 1.394
F25: C27 1.340
C26: H9 1.092, H11 1.094, C29 1.506, C30 1.527
C27: F4 1.339, C15 1.505, F23 1.335, F25 1.340
C28: C10 1.391, C24 1.394, C30 1.504
C29: O5 1.212, C15 1.523, C26 1.506
C30: O3 1.414, H17 1.094, C26 1.527, C28 1.504

Double bond: O5=C29
Aromatic bonds: C2:C10, C2:C12, C10:C28, C12:C20, C20:C24, C24:C28

SMILES: Cc1ccc([C@H](O)CC(=O)CC(F)(F)F)cc1

Atoms in the order of the SMILES: C13, C12, C2, C10, C28, C30, O3, C26, C29, O5, C15, C27, F23, F25, F4, C24, C20

---

atom	x (Å)	y (Å)	z (Å)
H1	3.447	2.276	1.350
C2	0.077	-1.938	-3.627
C3	-1.109	-2.729	-1.681
H4	1.245	-1.586	-5.246
C5	0.254	1.253	2.279
N6	0.384	-2.036	-4.986
C7	0.204	-0.735	-1.528
C8	-0.687	-0.724	1.447
C9	-1.035	3.143	3.246
H10	-1.762	-3.465	-1.227
H11	1.194	-0.130	-3.326
C12	-0.637	-1.666	-0.902
C13	0.549	-0.868	-2.865
H14	0.175	0.750	3.250
H15	0.586	0.101	-0.965
H16	-1.733	-2.365	0.831
H17	0.342	-2.975	-5.350
H18	-0.840	2.745	1.189
C19	-1.047	-1.596	0.498
O20	0.208	0.283	1.247
C21	-0.942	2.207	2.131
H22	-1.150	-3.701	-3.590
H23	1.658	2.800	2.910
C24	2.535	1.698	1.351
C25	1.556	1.983	2.205
H26	2.446	0.884	0.646
H27	-1.139	4.560	5.012
H28	-1.077	-0.808	2.455
C29	-1.083	3.893	4.189
C30	-0.764	-2.868	-3.016
H31	-1.856	1.613	2.074

Bonds of each atom but hydrogen, with their lengths:
C2: N6 1.397, C13 1.396, C30 1.395
C3: H10 1.084, C12 1.400, C30 1.386
C5: H14 1.096, O20 1.417, C21 1.537, C25 1.495
N6: C2 1.397, H4 1.006, H17 1.008
C7: C12 1.402, C13 1.387, H15 1.078
C8: C19 1.338, O20 1.362, H28 1.084
C9: C21 1.459, C29 1.206
C12: C3 1.400, C7 1.402, C19 1.460
C13: C2 1.396, C7 1.387, H11 1.083
C19: C8 1.338, C12 1.460, H16 1.083
O20: C5 1.417, C8 1.362
C21: C5 1.537, C9 1.459, H18 1.090, H31 1.092
C24: H1 1.080, C25 1.330, H26 1.081
C25: C5 1.495, H23 1.084, C24 1.330
C29: C9 1.206, H27 1.061
C30: C2 1.395, C3 1.386, H22 1.083

Double bonds: C8=C19, C24=C25
Triple bond: C9#C29
Aromatic bonds: C2:C13, C2:C30, C3:C12, C3:C30, C7:C12, C7:C13

SMILES: C#CC[C@H](C=C)O/C=C\c1ccc(N)cc1

Atoms in the order of the SMILES: C29, C9, C21, C5, C25, C24, O20, C8, C19, C12, C7, C13, C2, N6, C30, C3